Electron affinities of radicals (calculated, gas phase, 298.15 K, from a machine-learned potential, ±0.02 eV)

radical	anion	electron affinity (eV)
CCNC(=O)[C](CCN)C(C)(C)C	CCNC(=O)[C-](CCN)C(C)(C)C	1.436
CC(=O)N([S])C(=O)O	CC(=O)N([S-])C(=O)O	2.948
CC[N]C(=O)C(CCN)C(C)(C)C	CC[N-]C(=O)C(CCN)C(C)(C)C	2.972